**Computed enthalpies of homolysis (gas phase, 298.15 K, ±1.9 kJ/mol)**

CS(=O)(=O)CCOC=O

bond: radicals formed | enthalpy of homolysis (kJ/mol)
C-S: C[S](=O)=O + [CH2]COC=O | 300
C-S: [CH3] + O=COCC[S](=O)=O | 303
C-O: [CH2]CS(C)(=O)=O + [O]C=O | 376
C-C: [CH2]S(C)(=O)=O + [CH2]OC=O | 384
C-H: CS(=O)(=O)C[CH]OC=O + [H] | 408
C-O: CS(=O)(=O)CC[O] + [CH]=O | 415
C-H: CS(=O)(=O)CCO[C]=O + [H] | 417
C-H: CS(=O)(=O)[CH]COC=O + [H] | 422
C-H: [CH2]S(=O)(=O)CCOC=O + [H] | 437

CS(=O)CCOC=O

C-S: C[S]=O + [CH2]COC=O | 228
C-S: [CH3] + O=COCC[S]=O | 229
C-C: [CH2]S(C)=O + [CH2]OC=O | 373
C-O: [CH2]CS(C)=O + [O]C=O | 376
C-H: CS(=O)C[CH]OC=O + [H] | 407
C-H: CS(=O)[CH]COC=O + [H] | 414
C-O: CS(=O)CC[O] + [CH]=O | 416
C-H: CS(=O)CCO[C]=O + [H] | 417
C-H: [CH2]S(=O)CCOC=O + [H] | 425

O=CCCOC=O

C-C: [CH2]C=O + [CH2]OC=O | 345
C-C: [CH]=O + [CH2]COC=O | 351
C-H: O=[C]CCOC=O + [H] | 376
C-O: [CH2]CC=O + [O]C=O | 381
C-H: O=C[CH]COC=O + [H] | 388
C-H: O=CC[CH]OC=O + [H] | 414
C-H: O=[C]OCCC=O + [H] | 416
C-O: [O]CCC=O + [CH]=O | 419

O=COCCB(O)O

C-C: [CH2]OC=O + [CH2]B(O)O | 361
C-O: [O]C=O + [CH2]CB(O)O | 385
C-H: O=COC[CH]B(O)O + [H] | 406
C-H: O=CO[CH]CB(O)O + [H] | 409
C-H: O=[C]OCCB(O)O + [H] | 414
C-O: [CH]=O + [O]CCB(O)O | 414
C-B: [CH2]COC=O + O[B]O | 441
O-H: [O]B(O)CCOC=O + [H] | 481
B-O: O=COCC[B]O + [OH] | 624

O=COCCC(F)(F)F

C-O: [O]C=O + [CH2]CC(F)(F)F | 380
C-C: [CH2]OC=O + [CH2]C(F)(F)F | 382
C-H: O=CO[CH]CC(F)(F)F + [H] | 411
C-O: [CH]=O + [O]CCC(F)(F)F | 416
C-H: O=[C]OCCC(F)(F)F + [H] | 417
C-C: [CH2]COC=O + F[C](F)F | 420
C-H: O=COC[CH]C(F)(F)F + [H] | 432
C-F: O=COCC[C](F)F + [F] | 531

O=COCCC(F)F

C-O: [O]C=O + [CH2]CC(F)F | 383
C-C: [CH2]OC=O + [CH2]C(F)F | 384
C-C: [CH2]COC=O + F[CH]F | 403
C-H: O=CO[CH]CC(F)F + [H] | 413
C-H: O=[C]OCCC(F)F + [H] | 416
C-O: [CH]=O + [O]CCC(F)F | 418
C-H: O=COCC[C](F)F + [H] | 426
C-H: O=COC[CH]C(F)F + [H] | 433
C-F: O=COCC[CH]F + [F] | 508